Computed electron affinities of radicals (gas phase, 298.15 K, from a machine-learned potential, ±2 kJ/mol):

radical,anion,electron affinity (kJ/mol)
COc1nccc([NH])n1,COc1nccc([NH-])n1,259.1
[CH2]C(=O)Oc1ccnc(OC)n1,[CH2-]C(=O)Oc1ccnc(OC)n1,252.8
COc1nccc([S])n1,COc1nccc([S-])n1,300.9
[CH2]S(=O)(=O)c1ccnc(C(F)(F)F)n1,[CH2-]S(=O)(=O)c1ccnc(C(F)(F)F)n1,288.7
[CH2]S(=O)(=O)c1ccnc(C2CC2)n1,[CH2-]S(=O)(=O)c1ccnc(C2CC2)n1,257.6
[CH2]S(=O)(=O)c1ccnc(C=O)n1,[CH2-]S(=O)(=O)c1ccnc(C=O)n1,284.0
[CH2]S(=O)(=O)c1ccnc(S(C)(=O)=O)n1,[CH2-]S(=O)(=O)c1ccnc(S(C)(=O)=O)n1,305.3
[CH2]S(=O)(=O)c1nccc(S(C)(=O)=O)n1,[CH2-]S(=O)(=O)c1nccc(S(C)(=O)=O)n1,278.8
[CH2]S(=O)(=O)c1ccnc(S)n1,[CH2-]S(=O)(=O)c1ccnc(S)n1,272.4
CS(=O)(=O)c1ccnc([S])n1,CS(=O)(=O)c1ccnc([S-])n1,323.1
[CH2]S(=O)(=O)c1ccnc([N+](=O)[O-])n1,[CH2-]S(=O)(=O)c1ccnc([N+](=O)[O-])n1,303.9
[CH2]S(=O)(=O)c1nccc(C#N)n1,[CH2-]S(=O)(=O)c1nccc(C#N)n1,262.2
[CH2]S(=O)(=O)c1nccc(C(F)(F)F)n1,[CH2-]S(=O)(=O)c1nccc(C(F)(F)F)n1,251.8